## Conformers of C1CC[C@H]2CNCC[C@@H]3CC[C@]32CC1 (calculated, gas phase, atoms numbered as in the SMILES, hydrogens last, from a machine-learned potential, ±0.004 eV)

{"conformer": "1", "shape": "differs in other angles", "relative_energy_ev": 0.000}
{"conformer": "2", "shape": "differs in other angles", "relative_energy_ev": 0.073}
{"conformer": "3", "shape": "differs in other angles", "relative_energy_ev": 0.096}
{"conformer": "4", "shape": "differs in other angles", "relative_energy_ev": 0.145}